Distorted molecules, calculated positions (Å) and forces (eV/Å, ±0.009). Atoms in the order of the SMILES, hydrogens last

**N#Cc1ccc([C@H]2CC[C@@H](CCl)C2)cc1**

Energy above the relaxed shape: 0.446 eV

Positions:
N1 0.879 6.153 -1.451
C2 0.830 5.063 -1.100
C3 0.713 3.688 -0.614
C4 -0.221 2.847 -1.225
C5 -0.363 1.514 -0.806
C6 0.394 1.071 0.215
C7 0.252 -0.345 0.735
C8 -1.093 -0.785 1.180
C9 -1.010 -2.280 1.283
C10 0.019 -2.719 0.171
C11 -0.630 -3.561 -0.886
Cl12 -2.048 -2.724 -1.690
C13 0.607 -1.426 -0.327
C14 1.283 1.915 0.861
C15 1.467 3.242 0.419
H16 -0.826 3.202 -2.066
H17 -1.054 0.869 -1.316
H18 0.966 -0.505 1.594
H19 -1.827 -0.504 0.411
H20 -1.407 -0.289 2.086
H21 -0.629 -2.506 2.293
H22 -1.946 -2.768 1.157
H23 0.732 -3.396 0.637
H24 -1.009 -4.532 -0.521
H25 0.075 -3.777 -1.704
H26 0.142 -1.167 -1.326
H27 1.655 -1.541 -0.525
H28 1.927 1.577 1.698
H29 2.161 3.952 0.912

Forces:
N1 0.131 1.322 -0.488
C2 -0.198 -2.069 0.849
C3 -1.158 1.236 -1.765
C4 -0.463 -0.570 -0.629
C5 -0.665 1.933 -1.674
C6 0.917 -1.665 2.417
C7 2.128 -0.515 -0.242
C8 -1.532 0.655 -0.536
C9 1.228 -0.271 0.473
C10 -1.418 -0.286 1.248
C11 -0.208 -0.586 -1.080
Cl12 0.466 -0.330 0.319
C13 -0.384 0.705 -1.205
C14 1.351 1.166 0.422
C15 1.069 -0.535 1.820
H16 0.300 -0.009 0.402
H17 -0.211 -0.135 -0.080
H18 -0.534 0.339 -0.734
H19 0.081 -0.074 0.086
H20 -0.104 0.043 0.401
H21 -0.021 -0.271 -0.418
H22 -0.792 -0.359 -0.022
H23 0.421 0.148 -0.006
H24 0.059 0.633 -0.008
H25 -0.308 0.142 0.245
H26 0.333 -0.123 1.101
H27 0.655 0.242 0.039
H28 -0.714 0.028 -0.641
H29 -0.426 -0.796 -0.293

**C=C[C@H](Br)CC#CC**

Energy above the relaxed shape: 0.526 eV

Positions:
C1 0.711 2.388 -0.293
C2 -0.060 1.638 -1.034
C3 0.386 0.326 -1.648
Br4 0.262 0.535 -3.609
C5 -0.528 -0.889 -1.262
C6 -0.441 -1.145 0.204
C7 -0.328 -1.324 1.341
C8 -0.167 -1.571 2.770
H9 1.710 2.109 -0.119
H10 0.398 3.256 0.165
H11 -1.105 1.910 -1.236
H12 1.348 0.106 -1.409
H13 -0.266 -1.710 -1.813
H14 -1.590 -0.675 -1.478
H15 -1.154 -1.780 3.265
H16 0.451 -2.469 2.965
H17 0.300 -0.756 3.282

Forces:
C1 0.698 -0.672 -0.148
C2 -1.320 -1.410 -1.115
C3 -3.847 0.624 -0.282
Br4 0.174 -0.107 0.232
C5 -0.900 2.749 2.109
C6 -0.322 0.927 -6.543
C7 0.641 -0.922 5.813
C8 -0.882 -1.364 0.487
H9 1.135 -0.337 0.203
H10 -0.788 1.720 0.753
H11 0.454 -0.114 0.098
H12 2.871 -0.538 0.447
H13 0.794 -2.089 -1.283
H14 0.496 0.148 -0.175
H15 0.850 0.334 -0.520
H16 -0.255 0.453 -0.275
H17 0.202 0.594 0.197

**CO[C@](O)(CO)C(C)=O**

Energy above the relaxed shape: 4.865 eV

Positions:
C1 -1.126 0.619 1.833
O2 -0.203 0.369 1.163
C3 -0.230 0.415 -0.278
O4 -1.062 1.591 -0.590
C5 -0.958 -0.772 -0.835
O6 -0.482 -2.037 -0.296
C7 1.183 0.578 -1.051
C8 2.243 -0.419 -0.525
O9 1.436 1.601 -1.407
H10 -1.668 1.506 1.596
H11 -1.995 -0.319 1.685
H12 -0.846 0.516 2.923
H13 -0.386 2.123 -1.122
H14 -0.830 -0.780 -1.799
H15 -2.001 -0.698 -0.496
H16 -0.238 -1.841 0.722
H17 3.211 -0.243 -0.952
H18 1.849 -1.593 -0.904
H19 2.331 -0.609 0.640

Forces:
C1 -13.485 -0.817 8.622
O2 15.071 -3.344 -10.011
C3 -2.648 1.641 -0.587
O4 3.040 -0.767 -1.349
C5 -1.398 -1.233 6.744
O6 1.094 1.313 2.954
C7 -1.255 -8.159 9.225
C8 -1.646 -4.711 -0.378
O9 2.102 8.977 -5.091
H10 -0.479 0.970 0.270
H11 1.147 2.077 0.744
H12 -0.553 0.535 -0.883
H13 -1.424 -0.419 0.938
H14 0.300 -0.266 -5.416
H15 0.110 0.215 -0.726
H16 -0.947 -0.631 -3.503
H17 0.383 0.214 -0.159
H18 1.254 3.311 0.982
H19 -0.665 1.091 -2.377

**CN(CN)C(=O)CCO**

Energy above the relaxed shape: 0.158 eV

Positions:
C1 1.288 -1.536 -0.436
N2 0.789 -0.466 0.403
C3 0.911 -0.673 1.833
N4 -0.177 -1.511 2.314
C5 -0.092 0.482 -0.005
O6 -0.688 1.183 0.813
C7 -0.309 0.673 -1.493
C8 -1.110 1.935 -1.773
O9 -2.415 1.866 -1.241
H10 1.053 -1.355 -1.477
H11 2.370 -1.614 -0.333
H12 0.790 -2.576 -0.103
H13 0.951 0.310 2.301
H14 1.852 -1.192 2.008
H15 0.032 -1.864 3.238
H16 -1.015 -0.948 2.389
H17 0.653 0.720 -2.008
H18 -0.851 -0.190 -1.887
H19 -0.574 2.802 -1.379
H20 -1.217 2.062 -2.849
H21 -2.287 1.796 -0.288

Forces:
C1 -0.987 -1.971 0.728
N2 0.043 -0.126 -0.017
C3 0.013 -0.011 0.012
N4 0.009 0.005 0.017
C5 -0.060 0.038 0.020
O6 0.029 -0.037 -0.029
C7 -0.003 -0.004 -0.035
C8 -0.008 -0.011 0.027
O9 -0.001 0.008 -0.053
H10 -0.056 -0.066 -0.001
H11 -0.056 -0.087 0.042
H12 1.081 2.252 -0.736
H13 -0.006 -0.013 -0.008
H14 -0.007 0.005 0.002
H15 -0.002 0.007 -0.019
H16 -0.001 0.005 0.001
H17 -0.003 -0.003 0.003
H18 0.006 0.005 0.011
H19 0.001 0.004 -0.004
H20 0.002 0.003 -0.004
H21 0.007 -0.006 0.043